## Conformers (calculated, isolated molecules, atoms numbered as in the SMILES, hydrogens last, ±0.004 eV)

### C[C@@]12C[C@@H](C(F)(F)F)N[C@H]1CCCO2

| conformer | shape | ΔE (eV) |
| --- | --- | --- |
| 1 | C3-C4-C5-F6 177°; C1 on C2 axial; C3 on C2 equatorial; N9 on C10 equatorial | 0.000 |
| 2 | C3-C4-C5-F6 -179°; C1 on C2 axial; C3 on C2 equatorial; N9 on C10 equatorial | 0.079 |
| 3 | C3-C4-C5-F6 55° | 0.176 |

### C[C@@]12C[C@H](C(F)(F)F)N[C@@H]1CCCO2

| conformer | shape | ΔE (eV) |
| --- | --- | --- |
| 1 | C3-C4-C5-F6 176°; C1 on C2 axial; C3 on C2 equatorial; N9 on C10 axial | 0.000 |
| 2 | C3-C4-C5-F6 67° | 0.114 |
| 3 | C3-C4-C5-F6 -56° | 0.154 |

### C[C@@]12C[C@H](C(F)(F)F)N[C@H]1CCCO2

| conformer | shape | ΔE (eV) |
| --- | --- | --- |
| 1 | C3-C4-C5-F6 62°; C1 on C2 axial; C3 on C2 equatorial; N9 on C10 equatorial | 0.000 |
| 2 | C3-C4-C5-F6 -178° | 0.175 |

### C=C(C)C#CCC(=O)O

| conformer | shape | ΔE (eV) |
| --- | --- | --- |
| 1 | C5-C6-C7-O8 0°; C6-C7-O9-H17 180° | 0.000 |
| 2 | C5-C6-C7-O8 0°; C6-C7-O9-H17 -180° | 0.007 |
| 3 | C5-C6-C7-O8 -2°; C6-C7-O9-H17 180° | 0.007 |
| 4 | C5-C6-C7-O8 -124°; C6-C7-O9-H17 179° | 0.022 |
| 5 | C5-C6-C7-O8 119°; C6-C7-O9-H17 180° | 0.022 |

### CCCC(=O)N(C)CC1CC1

| conformer | shape | ΔE (eV) |
| --- | --- | --- |
| 1 | C1-C2-C3-C4 -72°; C2-C3-C4-O5 -9°; C3-C4-N6-C7 -8°; C4-N6-C8-C9 97°; N6-C8-C9-C10 -79° | 0.000 |
| 2 | C1-C2-C3-C4 -180°; C2-C3-C4-O5 1°; C3-C4-N6-C7 -10°; C4-N6-C8-C9 97°; N6-C8-C9-C10 -146° | 0.006 |
| 3 | C1-C2-C3-C4 72°; C2-C3-C4-O5 10°; C3-C4-N6-C7 -2°; C4-N6-C8-C9 98°; N6-C8-C9-C10 -150° | 0.012 |
| 4 | C1-C2-C3-C4 -72°; C2-C3-C4-O5 -7°; C3-C4-N6-C7 -10°; C4-N6-C8-C9 89°; N6-C8-C9-C10 86° | 0.015 |
| 5 | C1-C2-C3-C4 179°; C2-C3-C4-O5 -1°; C3-C4-N6-C7 13°; C4-N6-C8-C9 -86°; N6-C8-C9-C10 -156° | 0.017 |

### C(=C/[C@@H]1CCCCS1)/[C@@H]1[C@@H]2CCCCC[C@@H]2C[C@H]2SCCCC[C@@H]12

| conformer | shape | ΔE (eV) |
| --- | --- | --- |
| 1 | C1-C2-C3-C4 -155°; C2-C1-C9-C10 -106°; C2 on C3 equatorial; C1 on C9 equatorial; C11 on C10 axial; C15 on C16 equatorial; S19 on C18 axial; C23 on C24 equatorial | 0.000 |
| 2 | C1-C2-C3-C4 -129°; C2-C1-C9-C10 -85° | 0.233 |
| 3 | C1-C2-C3-C4 -154°; C2-C1-C9-C10 -107° | 0.259 |
| 4 | C1-C2-C3-C4 -134°; C2-C1-C9-C10 -90° | 0.368 |
| 5 | C1-C2-C3-C4 -122°; C2-C1-C9-C10 88° | 0.460 |